**Interaction energies of [C-]#N and O=c1cccc[nH]1, N···H (calculated, gas phase, molecules kept rigid in the shapes that they have in contact, zero with the same shapes far apart, machine-learned potential, ±0.1 kcal/mol)**

| distance (Å) | energy (kcal/mol) |
| --- | --- |
| 1.42 | -17.2 |
| 1.62 | -24.2 |
| 1.82 | -25.8 |
| 2.02 | -24.9 |
| 2.22 | -22.9 |
| 2.52 | -19.5 |
| 2.82 | -16.3 |
| 3.32 | -12.2 |
| 3.82 | -9.3 |
| 4.82 | -5.8 |
| 5.82 | -3.8 |
| 7.82 | -2.1 |